# Reaction energies, calculated (gas phase, 298.15 K, machine-learned potential, ±3 kJ/mol)

reaction,type,ΔH (kJ/mol),ΔG (kJ/mol)
CC(C)c1coc(N)c1 + ClCl = CC(C)c1coc(N)c1Cl + Cl,chlorination of the aromatic ring,-116,-112
CC(C)c1coc(N)c1 + C = CC + CCc1coc(N)c1,exchange of groups with methane,17,13
CS(=O)(=O)c1cc([N+](=O)[O-])[nH]n1 + O[N+](=O)[O-] = CS(=O)(=O)c1n[nH]c([N+](=O)[O-])c1[N+](=O)[O-] + O,nitration of the aromatic ring with nitric acid,-57,-51
CS(=O)(=O)c1cc([N+](=O)[O-])[nH]n1 + ClCl = CS(=O)(=O)c1n[nH]c([N+](=O)[O-])c1Cl + Cl,chlorination of the aromatic ring,-85,-83